# Bond dissociation enthalpy by substituent, computed (isolated molecules, 298.15 K, machine-learned potential, ±0.5 kcal/mol)

| substituent | molecule | product | bond dissociation enthalpy (kcal/mol) |
| --- | --- | --- | --- |
| acetoxy | CC(=O)OCCCCCCN | CC(=O)OCCCC[CH]CN + [H] | 98.0 |
| benzyl | NCCCCCCCc1ccccc1 | NC[CH]CCCCCc1ccccc1 + [H] | 98.1 |
| hydroxy | NCCCCCCO | NC[CH]CCCCO + [H] | 98.3 |
| carbamoyl | NCCCCCCC(N)=O | NC[CH]CCCCC(N)=O + [H] | 98.4 |
| nitro | NCCCCCC[N+](=O)[O-] | NC[CH]CCCC[N+](=O)[O-] + [H] | 98.5 |
| acetamido | CC(=O)NCCCCCCN | CC(=O)NCCCC[CH]CN + [H] | 98.6 |
| cyclopropyl | NCCCCCCC1CC1 | NC[CH]CCCCC1CC1 + [H] | 98.7 |
| ethyl | CCCCCCCCN | CCCCCC[CH]CN + [H] | 98.8 |
| dimethylamino | CN(C)CCCCCCN | CN(C)CCCC[CH]CN + [H] | 99.0 |
| phenyl | NCCCCCCc1ccccc1 | NC[CH]CCCCc1ccccc1 + [H] | 99.0 |
| ethynyl | C#CCCCCCCN | C#CCCCC[CH]CN + [H] | 99.1 |
| formyl | NCCCCCCC=O | NC[CH]CCCCC=O + [H] | 99.1 |
| trifluoromethyl | NCCCCCCC(F)(F)F | NC[CH]CCCCC(F)(F)F + [H] | 99.2 |
| mercapto | NCCCCCCS | NC[CH]CCCCS + [H] | 99.2 |
| acetyl | CC(=O)CCCCCCN | CC(=O)CCCC[CH]CN + [H] | 99.2 |
| vinyl | C=CCCCCCCN | C=CCCCC[CH]CN + [H] | 99.2 |
| aminomethyl | NCCCCCCCN | NC[CH]CCCCCN + [H] | 99.2 |
| isopropyl | CC(C)CCCCCCN | CC(C)CCCC[CH]CN + [H] | 99.2 |
| methoxy | COCCCCCCN | COCCCC[CH]CN + [H] | 99.3 |
| chloro | NCCCCCCCl | NC[CH]CCCCCl + [H] | 99.3 |
| methyl | CCCCCCCN | CCCCC[CH]CN + [H] | 99.3 |
| methylthio | CSCCCCCCN | CSCCCC[CH]CN + [H] | 99.3 |
| cyano | N#CCCCCCCN | N#CCCCC[CH]CN + [H] | 99.5 |
| bromo | NCCCCCCBr | NC[CH]CCCCBr + [H] | 99.5 |
| hydroxymethyl | NCCCCCCCO | NC[CH]CCCCCO + [H] | 99.5 |
| amino | NCCCCCCN | NC[CH]CCCCN + [H] | 99.5 |
| fluoro | NCCCCCCF | NC[CH]CCCCF + [H] | 99.5 |
| tert-butyl | CC(C)(C)CCCCCCN | CC(C)(C)CCCC[CH]CN + [H] | 99.6 |
| methoxycarbonyl | COC(=O)CCCCCCN | COC(=O)CCCC[CH]CN + [H] | 99.6 |
| carboxy | NCCCCCCC(=O)O | NC[CH]CCCCC(=O)O + [H] | 99.7 |
| methylsulfonyl | CS(=O)(=O)CCCCCCN | CS(=O)(=O)CCCC[CH]CN + [H] | 99.8 |

| substituent | molecule | product | bond dissociation enthalpy (kcal/mol) |
| --- | --- | --- | --- |
| methoxy | COc1cccnc1Br | COc1[c]ccnc1Br + [H] | 112.3 |
| H | Brc1ccccn1 (2-bromopyridine) | Brc1c[c]ccn1 + [H] | 112.4 |
| 2-thienyl | Brc1ncccc1-c1cccs1 | Brc1ncc[c]c1-c1cccs1 + [H] | 112.5 |
| hydroxymethyl | OCc1cccnc1Br | OCc1[c]ccnc1Br + [H] | 112.5 |
| methylthio | CSc1cccnc1Br | CSc1[c]ccnc1Br + [H] | 112.8 |
| bromo | Brc1cccnc1Br | Brc1[c]ccnc1Br + [H] | 113.4 |
| trifluoromethyl | FC(F)(F)c1cccnc1Br | FC(F)(F)c1[c]ccnc1Br + [H] | 113.7 |
| chloro | Clc1cccnc1Br | Clc1[c]ccnc1Br + [H] | 114.0 |
| carbamoyl | NC(=O)c1cccnc1Br | NC(=O)c1[c]ccnc1Br + [H] | 114.4 |
| hydroxy | Oc1cccnc1Br | Oc1[c]ccnc1Br + [H] | 114.5 |
| methylsulfonyl | CS(=O)(=O)c1cccnc1Br | CS(=O)(=O)c1[c]ccnc1Br + [H] | 114.7 |
| formyl | O=Cc1cccnc1Br | O=Cc1[c]ccnc1Br + [H] | 114.8 |
| nitro | O=[N+]([O-])c1cccnc1Br | O=[N+]([O-])c1[c]ccnc1Br + [H] | 115.1 |

| substituent | molecule | product | bond dissociation enthalpy (kcal/mol) |
| --- | --- | --- | --- |
| 4-aminophenyl | CC(=O)C=C=CCc1ccc(N)cc1 | CC(=O)[C]=C=CCc1ccc(N)cc1 + [H] | 91.1 |
| methylthio | CSCC=C=CC(C)=O | CSCC=C=[C]C(C)=O + [H] | 91.2 |
| H | CC=C=CC(C)=O | CC=C=[C]C(C)=O + [H] | 91.3 |
| ethyl | CCCC=C=CC(C)=O | CCCC=C=[C]C(C)=O + [H] | 91.7 |
| isopropenyl | C=C(C)CC=C=CC(C)=O | C=C(C)CC=C=[C]C(C)=O + [H] | 91.8 |
| fluoro | CC(=O)C=C=CCF | CC(=O)[C]=C=CCF + [H] | 92.1 |
| trifluoromethyl | CC(=O)C=C=CCC(F)(F)F | CC(=O)[C]=C=CCC(F)(F)F + [H] | 92.7 |
| carboxymethyl | CC(=O)C=C=CCCC(=O)O | CC(=O)[C]=C=CCCC(=O)O + [H] | 93.8 |